Conformers of CC(=O)C[C@H](Cl)Br, computed (gas phase, atoms numbered as in the SMILES, hydrogens last, ±0.1 kcal/mol):

conformer	shape	relative energy (kcal/mol)
1	C1-C2-C4-C5 -154°; C2-C4-C5-Cl6 -167°	0.00
2	C1-C2-C4-C5 44°; C2-C4-C5-Cl6 -177°	1.62
3	C1-C2-C4-C5 53°; C2-C4-C5-Cl6 47°	2.75
4	C1-C2-C4-C5 -176°; C2-C4-C5-Cl6 61°	3.36